Electron affinities of radicals (computed, isolated molecules, 298.15 K, machine-learned potential, ±2 kJ/mol):

radical: anion | electron affinity (kJ/mol)
[O]N=CC1(S)CC1: [O-]N=CC1(S)CC1 | 168
ON=CC1([S])CC1: ON=CC1([S-])CC1 | 220
[C]#Cc1ccc(C(=O)OC)[nH]1: [C-]#Cc1ccc(C(=O)OC)[nH]1 | 311
C#CC1=CC=C(C(=O)OC)[N]1: C#Cc1ccc(C(=O)OC)[n-]1 | 290
[CH2]C(=O)OC1C=C1: [CH2-]C(=O)OC1C=C1 | 162
CC#CC=NC(=O)[CH]S(C)=O: CC#CC=NC(=O)[CH-]S(C)=O | 281
[CH2]S(=O)CC(=O)N=CC#CC: [CH2-]S(=O)CC(=O)N=CC#CC | 204
COCC(C(=O)[N]CS)[N+](=O)[O-]: COCC(C(=O)[N-]CS)[N+](=O)[O-] | 361
COCC(C(=O)NC[S])[N+](=O)[O-]: COCC(C(=O)NC[S-])[N+](=O)[O-] | 270
O=S(=O)(C1=C[N]C=N1)c1ccnc2c1NCCC2: O=S(=O)(c1c[n-]cn1)c1ccnc2c1NCCC2 | 381
O=S(=O)(c1c[nH]cn1)c1ccnc2c1[N]CCC2: O=S(=O)(c1c[nH]cn1)c1ccnc2c1[N-]CCC2 | 231
CSC1CCCC[C]1C=O: CSC1CCCC[C-]1C=O | 190
[O]C(=O)c1cc(O)cc([N+](=O)[O-])c1: O=C([O-])c1cc(O)cc([N+](=O)[O-])c1 | 402
[O]c1cc(C(=O)O)cc([N+](=O)[O-])c1: O=C(O)c1cc([O-])cc([N+](=O)[O-])c1 | 321
[O]CC1CCCC(F)O1: [O-]CC1CCCC(F)O1 | 201
COC(=O)[CH]Nc1cccc(Cl)c1: COC(=O)[CH-]Nc1cccc(Cl)c1 | 149
COC(=O)C[N]c1cccc(Cl)c1: COC(=O)C[N-]c1cccc(Cl)c1 | 212